## Calculated conformers (gas phase, atoms numbered as in the SMILES, hydrogens last, ±0.1 kcal/mol)

### C=C/C=C(/CN)C(=O)B(O)O

conformer	shape	relative energy (kcal/mol)
1	C1-C2-C3-C4 179°; C3-C4-C5-N6 -134°; C4-C5-N6-H18 -169°; C3-C4-C7-O8 33°; C4-C7-B9-O10 19°; hydrogen bond O11-H···O8 2.23 Å	0.00
2	C1-C2-C3-C4 41°; C3-C4-C5-N6 -117°; C4-C5-N6-H18 70°; C3-C4-C7-O8 -132°; C4-C7-B9-O10 -172°; hydrogen bond O10-H···O8 2.24 Å	3.46
3	C1-C2-C3-C4 -180°; C3-C4-C5-N6 -138°; C4-C5-N6-H18 -171°; C3-C4-C7-O8 37°; C4-C7-B9-O10 25°; hydrogen bond O11-H···O8 2.26 Å	4.05

### C=C/C=C(\CN)C(=O)B(O)O

conformer	shape	relative energy (kcal/mol)
1	C1-C2-C3-C4 179°; C3-C4-C5-N6 -106°; C4-C5-N6-H18 -63°; C3-C4-C7-O8 177°; C4-C7-B9-O10 1°; hydrogen bond O11-H···O8 2.10 Å	0.00
2	C1-C2-C3-C4 179°; C3-C4-C5-N6 106°; C4-C5-N6-H18 -176°; C3-C4-C7-O8 -176°; C4-C7-B9-O10 0°; hydrogen bond O11-H···O8 2.10 Å	0.72
3	C1-C2-C3-C4 -178°; C3-C4-C5-N6 -75°; C4-C5-N6-H18 -66°; C3-C4-C7-O8 -25°; C4-C7-B9-O10 176°; hydrogen bond O10-H···O8 2.17 Å	3.60
4	C1-C2-C3-C4 180°; C3-C4-C5-N6 -79°; C4-C5-N6-H18 -178°; C3-C4-C7-O8 152°; C4-C7-B9-O10 -21°; hydrogen bond O11-H···O8 2.27 Å	4.29

### C=C/C=C(/CN)C(=O)Br

conformer	shape	relative energy (kcal/mol)
1	C1-C2-C3-C4 179°; C3-C4-C5-N6 -120°; C4-C5-N6-H16 -69°; C3-C4-C7-O8 31°	0.00
2	C1-C2-C3-C4 179°; C3-C4-C5-N6 -15°; C4-C5-N6-H16 -75°; C3-C4-C7-O8 28°	0.64
3	C1-C2-C3-C4 179°; C3-C4-C5-N6 -123°; C4-C5-N6-H16 -167°; C3-C4-C7-O8 42°	0.69
4	C1-C2-C3-C4 179°; C3-C4-C5-N6 9°; C4-C5-N6-H16 56°; C3-C4-C7-O8 -32°	1.55
5	C1-C2-C3-C4 -180°; C3-C4-C5-N6 -2°; C4-C5-N6-H16 60°; C3-C4-C7-O8 -116°	2.76